**Conformers of C[S@](=O)[C@H](CC=O)Cc1ccc(C(F)(F)F)cc1 (computed, isolated molecules, atoms numbered as in the SMILES, hydrogens last, machine-learned potential, ±0.1 kcal/mol)**

| conformer | shape | energy above the lowest (kcal/mol) |
| --- | --- | --- |
| 1 | C1-S2-C4-C5 -144°; S2-C4-C5-C6 71°; C4-C5-C6-O7 4°; S2-C4-C8-C9 -74°; C4-C8-C9-C10 108° | 0.00 |
| 2 | C1-S2-C4-C5 -150°; S2-C4-C5-C6 163°; C4-C5-C6-O7 -6°; S2-C4-C8-C9 -77°; C4-C8-C9-C10 109° | 0.27 |
| 3 | C1-S2-C4-C5 -83°; S2-C4-C5-C6 171°; C4-C5-C6-O7 -4°; S2-C4-C8-C9 72°; C4-C8-C9-C10 97° | 0.30 |
| 4 | C1-S2-C4-C5 -157°; S2-C4-C5-C6 75°; C4-C5-C6-O7 6°; S2-C4-C8-C9 -177°; C4-C8-C9-C10 -108° | 0.59 |
| 5 | C1-S2-C4-C5 -163°; S2-C4-C5-C6 165°; C4-C5-C6-O7 -9°; S2-C4-C8-C9 103°; C4-C8-C9-C10 104° | 0.94 |